## Reaction enthalpies from bond strengths (calculated, gas phase, 298.15 K, bond dissociation enthalpies in kcal/mol, ±0.6 kcal/mol)

C=CC(C#N)OCC=Cc1ccncc1 + ClCl (chlorine) -> Clc1ccncc1 + C=CC(C#N)OCC=CCl: ΔH -16.0 kcal/mol
  broken: C-C in C=CC(C#N)OCC=Cc1ccncc1 117.4, Cl-Cl in ClCl (chlorine) 57.8
  formed: C-Cl in Clc1ccncc1 96.0, C-Cl in C=CC(C#N)OCC=CCl 95.2